Conformers, computed (gas phase, atoms numbered as in the SMILES, hydrogens last, ±0.004 eV):

**O=C(O)/C=C/C=C/c1ccc(C(F)(F)F)cc1**

conformer,shape,energy above the lowest (eV)
1,O1-C2-O3-H18 0°; O1-C2-C4-C5 0°; C4-C5-C6-C7 178°; C6-C7-C8-C9 171°; C10-C11-C12-F13 -163°,0.000
2,O1-C2-O3-H18 0°; O1-C2-C4-C5 180°; C4-C5-C6-C7 -179°; C6-C7-C8-C9 6°; C10-C11-C12-F13 -138°,0.016
3,O1-C2-O3-H18 0°; O1-C2-C4-C5 0°; C4-C5-C6-C7 -27°; C6-C7-C8-C9 -12°; C10-C11-C12-F13 137°,0.143
4,O1-C2-O3-H18 -180°; O1-C2-C4-C5 0°; C4-C5-C6-C7 -179°; C6-C7-C8-C9 7°; C10-C11-C12-F13 -71°,0.236
5,O1-C2-O3-H18 178°; O1-C2-C4-C5 175°; C4-C5-C6-C7 -179°; C6-C7-C8-C9 -175°; C10-C11-C12-F13 -19°,0.295

**O=C(O)/C=C/C=C\c1ccc(C(F)(F)F)cc1**

conformer,shape,energy above the lowest (eV)
1,O1-C2-O3-H18 0°; O1-C2-C4-C5 2°; C4-C5-C6-C7 175°; C6-C7-C8-C9 142°; C10-C11-C12-F13 -47°,0.000
2,O1-C2-O3-H18 0°; O1-C2-C4-C5 -178°; C4-C5-C6-C7 175°; C6-C7-C8-C9 141°; C10-C11-C12-F13 137°,0.015
3,O1-C2-O3-H18 0°; O1-C2-C4-C5 -1°; C4-C5-C6-C7 -39°; C6-C7-C8-C9 -46°; C10-C11-C12-F13 148°,0.172
4,O1-C2-O3-H18 0°; O1-C2-C4-C5 -180°; C4-C5-C6-C7 39°; C6-C7-C8-C9 -137°; C10-C11-C12-F13 36°,0.195
5,O1-C2-O3-H18 179°; O1-C2-C4-C5 -3°; C4-C5-C6-C7 -174°; C6-C7-C8-C9 -143°; C10-C11-C12-F13 49°,0.238

**O=C(O)/C=C\C=C\c1ccc(C(F)(F)F)cc1**

conformer,shape,energy above the lowest (eV)
1,O1-C2-O3-H18 0°; O1-C2-C4-C5 1°; C4-C5-C6-C7 180°; C6-C7-C8-C9 -1°; C10-C11-C12-F13 -167°,0.000
2,O1-C2-O3-H18 0°; O1-C2-C4-C5 -1°; C4-C5-C6-C7 -180°; C6-C7-C8-C9 -180°; C10-C11-C12-F13 164°,0.002
3,O1-C2-O3-H18 0°; O1-C2-C4-C5 179°; C4-C5-C6-C7 180°; C6-C7-C8-C9 1°; C10-C11-C12-F13 167°,0.075
4,O1-C2-O3-H18 0°; O1-C2-C4-C5 179°; C4-C5-C6-C7 -180°; C6-C7-C8-C9 -177°; C10-C11-C12-F13 -76°,0.077
5,O1-C2-O3-H18 0°; O1-C2-C4-C5 7°; C4-C5-C6-C7 -8°; C6-C7-C8-C9 178°; C10-C11-C12-F13 -79°,0.266

**FC(F)(F)c1cc(Oc2ccncc2)nnn1**

conformer,shape,energy above the lowest (eV)
1,F1-C2-C5-C6 -120°; C6-C7-O8-C9 -179°; C7-O8-C9-C10 -102°,0.000
2,F1-C2-C5-C6 -121°; C6-C7-O8-C9 -7°; C7-O8-C9-C10 104°,0.080

**C#CC1=C[C@H](C2CC2)C1**

conformer,shape,energy above the lowest (eV)
1,C4-C5-C6-C7 95°,0.000
2,C4-C5-C6-C7 -30°,0.003

**N=C(C[C@H]1CO1)OCOC(F)(F)F**

conformer,shape,energy above the lowest (eV)
1,N1-C2-C3-C4 -65°; C2-C3-C4-C5 -18°; N1-C2-O7-C8 5°; C2-O7-C8-O9 80°; O7-C8-O9-C10 70°,0.000
2,N1-C2-C3-C4 25°; C2-C3-C4-C5 -142°; N1-C2-O7-C8 1°; C2-O7-C8-O9 179°; O7-C8-O9-C10 93°,0.014
3,N1-C2-C3-C4 -49°; C2-C3-C4-C5 -23°; N1-C2-O7-C8 -1°; C2-O7-C8-O9 -177°; O7-C8-O9-C10 -90°; hydrogen bond N1-H···O6 2.23 Å,0.038
4,N1-C2-C3-C4 -45°; C2-C3-C4-C5 -25°; N1-C2-O7-C8 -2°; C2-O7-C8-O9 -179°; O7-C8-O9-C10 92°; hydrogen bond N1-H···O6 2.20 Å,0.041
5,N1-C2-C3-C4 108°; C2-C3-C4-C5 90°; N1-C2-O7-C8 -4°; C2-O7-C8-O9 -179°; O7-C8-O9-C10 86°,0.041